Relaxed molecules: calculated positions (Å); atoms in the order of the SMILES, hydrogens last

**CC(C)N[C@@H](C(=O)O)N(C)C**

atom  x (Å)   y (Å)   z (Å)
C1    -1.783  -0.905  -2.269
C2    -1.372  0.071   -1.183
C3    -0.889  1.378   -1.787
N4    -0.302  -0.548  -0.387
C5    -0.104  0.051   0.912
C6    -0.841  -0.714  2.023
O7    -1.748  -1.472  1.816
O8    -0.395  -0.430  3.251
N9    1.286   0.219   1.333
C10   1.950   1.265   0.569
C11   2.029   -1.035  1.222
H12   -0.926  -1.142  -2.901
H13   -2.567  -0.479  -2.892
H14   -2.162  -1.832  -1.835
H15   -2.248  0.271   -0.550
H16   -0.555  2.083   -1.025
H17   -1.691  1.855   -2.349
H18   -0.052  1.187   -2.459
H19   -0.550  -1.520  -0.251
H20   -0.542  1.053   0.909
H21   0.416   0.093   3.100
H22   1.995   1.024   -0.499
H23   1.417   2.206   0.695
H24   2.963   1.391   0.945
H25   1.535   -1.812  1.805
H26   3.028   -0.890  1.626
H27   2.108   -1.369  0.183

Double bond: C6=O7

**O=[N+]([O-])c1ccc(C[SiH2]O)cc1**

atom  x (Å)   y (Å)   z (Å)
O1    -2.492  -1.984  2.914
N2    -2.622  -0.905  2.353
O3    -3.462  -0.066  2.643
C4    -1.702  -0.596  1.255
C5    -0.738  -1.527  0.902
C6    0.127   -1.227  -0.139
C7    0.035   -0.013  -0.829
C8    1.017   0.327   -1.906
Si9   2.520   1.174   -1.166
O10   3.236   0.219   -0.043
C11   -0.950  0.902   -0.441
C12   -1.824  0.618   0.597
H13   -0.680  -2.463  1.436
H14   0.882   -1.946  -0.428
H15   0.570   0.998   -2.644
H16   1.346   -0.573  -2.430
H17   3.538   1.409   -2.200
H18   2.068   2.452   -0.578
H19   2.751   0.039   0.763
H20   -1.033  1.847   -0.962
H21   -2.590  1.314   0.900

Double bond: O1=N2
Aromatic bonds: C4:C5, C4:C12, C5:C6, C6:C7, C7:C11, C11:C12